Computed bonds broken and formed (isolated molecules, 298.15 K, bond dissociation enthalpies in kcal/mol, machine-learned potential, ±0.5 kcal/mol)

OB(O)C1=NCCO1 + ClCl → OB(O)C1=NCC(Cl)O1 + Cl: ΔH -31.6 kcal/mol
  broken: C-H in OB(O)C1=NCCO1 95.1, Cl-Cl in ClCl 57.8
  formed: C-Cl in OB(O)C1=NCC(Cl)O1 81.5, H-Cl in Cl 103.0